## Computed geometry (gas phase, Å, at the energy minimum)

17
C4H9NO3
H 0.7409 1.5531 2.5591
C -0.8025 -0.0039 -1.9007
C -0.6135 -0.5621 -0.5133
H -0.1075 -0.5118 -2.5753
C 0.7627 -0.2413 1.5567
H -0.5904 1.2940 1.6670
N 0.4143 1.1758 1.6821
O 1.6498 0.2939 -0.6221
O -2.1265 -0.1523 -2.3257
H 1.5331 1.1487 -0.1839
H -0.5067 1.0489 -1.8883
C 0.7919 -0.5793 0.0737
O -1.5643 -1.0037 0.0996
H 1.7661 -0.3854 1.9521
H -2.5957 -0.5647 -1.5887
H 0.0786 -0.9144 2.0740
H 1.1695 -1.5955 -0.0663

Structure: NC[C@H](O)C(=O)CO

19
C6H10O3
O -0.0650 -1.6995 -2.9498
C -0.5115 -0.7538 -2.0221
C 0.3661 0.8963 -0.1909
H -1.0139 0.0758 -2.5297
C -0.5739 0.8889 2.2369
H -1.6663 0.3251 0.4071
H -1.4971 1.0968 2.7550
H -0.9689 -1.3064 2.1687
C 0.6299 -0.1966 -1.2100
H 0.2640 1.5186 2.4890
C -0.6695 0.4301 0.8141
H 0.7762 -0.8295 1.9140
O 1.5686 1.2495 0.4363
H 2.2544 0.7055 0.0267
O 1.7547 -0.6271 -1.3694
H 0.8833 -1.7974 -2.7967
H -0.0329 1.7627 -0.7327
H -1.2343 -1.1984 -1.3316
C -0.2639 -0.5406 1.8852

Structure: O=C(CO)[C@H](O)C1CC1

19
C5H10O4
O -0.6532 1.4285 1.0369
C 0.3167 1.9578 0.1379
O 0.4781 -1.6716 1.2768
H 1.0002 -0.9710 -1.5608
H 1.0932 1.4309 -1.7745
H -1.3819 -2.4955 1.4381
C 0.0239 -1.1537 0.2761
H -0.5556 1.8557 1.8885
H -0.5670 0.9118 -1.5144
H 0.0168 2.9494 -0.2081
O -2.0257 -2.3112 0.7426
C 0.4092 1.0117 -1.0364
H 1.2917 2.0313 0.6200
H -1.9274 -0.4195 -0.0696
H -1.4477 -1.7412 -1.1433
C 0.9362 -0.3659 -0.6457
H 2.1997 -0.8196 0.7114
O 2.2079 -0.2446 -0.0658
C -1.4153 -1.3832 -0.1097

Structure: O=C(CO)[C@H](O)CCO

13
C3H6O3S
O 0.6826 0.2784 1.3611
H -2.0212 -0.5343 0.3263
H 1.7834 1.1696 -1.2575
C -1.4282 0.3884 0.2875
O 1.7121 -1.5807 -0.2460
C 0.6476 -0.8336 -0.7208
S 1.0789 0.3516 -2.0501
H -1.6021 0.8501 -0.6854
H -0.0814 -1.4975 -1.1843
C 0.0157 -0.0225 0.3928
O -1.7887 1.2648 1.3143
H 2.0543 -1.1071 0.5238
H -1.0530 1.2729 1.9383

Structure: O=C(CO)[C@H](O)S

15
C3H8O3Si
Si 1.0079 -1.1627 -1.3078
H -0.9225 2.5941 1.0117
H -0.6505 -1.5627 0.5015
C -1.3080 1.0948 -0.0998
O -1.5739 2.3985 0.3258
C -0.1733 0.4818 0.6869
H 1.3916 -0.5806 1.9118
O 1.2247 -1.3491 1.3474
H -1.0441 1.0807 -1.1626
C 0.2423 -0.9314 0.4192
O 0.4017 1.1377 1.5353
H -0.0088 -0.9125 -2.3499
H 2.1165 -0.2028 -1.4449
H 1.4897 -2.5485 -1.3936
H -2.1934 0.4626 0.0188

Structure: O=C(CO)[C@H](O)[SiH3]

22
C9H9ClO3
C -0.7149 -0.0387 0.3022
O 2.1730 -1.6318 1.3898
C -1.0368 1.2900 0.0476
H -2.2493 -1.4581 -2.3767
C 1.5909 -0.6146 1.0747
H -0.9253 -2.0644 -0.3631
C 0.1386 -0.4105 1.4914
H 0.1392 0.4348 2.1925
C -2.2033 0.6384 -1.9380
O -0.3347 -1.5675 2.1199
C -1.9004 -0.6965 -1.6954
H 3.7896 -0.7183 0.4967
Cl -3.1353 1.0578 -3.3334
H 2.1626 1.4162 0.7924
O 3.6595 0.1696 0.1418
C -1.1545 -1.0294 -0.5735
C 2.2991 0.4561 0.2856
H -0.7175 2.0641 0.7338
C -1.7800 1.6388 -1.0751
H 1.8048 0.5357 -0.6878
H 0.4340 -2.1397 2.2482
H -2.0392 2.6679 -1.2736

Structure: O=C(CO)[C@H](O)c1ccc(Cl)cc1